Enthalpies of isomers (computed, gas phase, 298.15 K, machine-learned potential, ±1.2 kJ/mol):

**C12H21NO**

| isomer | ΔH relative to the lowest isomer listed (kJ/mol) |
| --- | --- |
| C1CC[C@@H]2CO[C@H]3CNCC[C@]23CC1 | 63 |
| C1CC[C@@H]2CO[C@@H]3CNCC[C@@]23CC1 | 25 |
| C1CC[C@@H]2CO[C@@H]3CNCC[C@]23CC1 | 0 |
| C1CC[C@@H]2CO[C@H]3CNCC[C@@]23CC1 | 0 |

**C16H28FN5O**

| isomer | ΔH relative to the lowest isomer listed (kJ/mol) |
| --- | --- |
| CC(C)(C)[C@@]1(C)CNCC[C@@]2(Cc3nnon3)[C@@H](F)C[C@H]2[C@@H]1N | 0 |
| CC(C)(C)[C@@]1(C)CNCC[C@@]2(Cc3nnon3)[C@H](F)C[C@H]2[C@H]1N | 3 |
| CC(C)(C)[C@@]1(C)CNCC[C@@]2(Cc3nnon3)[C@@H](F)C[C@H]2[C@H]1N | 14 |
| CC(C)(C)[C@@]1(C)CNCC[C@@]2(Cc3nnon3)[C@H](C[C@@H]2F)[C@H]1N | 34 |